Enthalpies of homolysis, calculated (gas phase, 298.15 K, from a machine-learned potential, ±0.6 kcal/mol)

**CC(=O)NC(N)C(=O)OCC(C)C**

| bond | radicals formed | enthalpy of homolysis (kcal/mol) |
| --- | --- | --- |
| C-N | CC(=O)N[CH]C(=O)OCC(C)C + [NH2] | 73.0 |
| C-N | CC([NH])=O + CC(C)COC(=O)[CH]N | 79.5 |
| C-H | CC(=O)N[C](N)C(=O)OCC(C)C + [H] | 84.1 |
| C-C | CC(=O)N[CH]N + CC(C)CO[C]=O | 86.6 |
| C-C | [CH3] + CC(C)COC(=O)C(N)N[C]=O | 89.2 |
| C-C | C[CH]COC(=O)C(N)NC(C)=O + [CH3] | 89.2 |
| C-C | [CH2]OC(=O)C(N)NC(C)=O + C[CH]C | 89.5 |
| C-O | CC(=O)NC(N)C([O])=O + [CH2]C(C)C | 92.4 |
| C-H | C[C](C)COC(=O)C(N)NC(C)=O + [H] | 97.6 |
| C-N | C[C]=O + CC(C)COC(=O)C([NH])N | 97.9 |
| C-H | [CH2]C(=O)NC(N)C(=O)OCC(C)C + [H] | 98.3 |
| C-H | CC(=O)NC(N)C(=O)O[CH]C(C)C + [H] | 100.4 |
| C-H | [CH2]C(C)COC(=O)C(N)NC(C)=O + [H] | 101.9 |
| C-O | CC(=O)NC(N)[C]=O + CC(C)C[O] | 102.1 |
| N-H | CC(=O)NC([NH])C(=O)OCC(C)C + [H] | 102.7 |
| N-H | CC(=O)[N]C(N)C(=O)OCC(C)C + [H] | 109.4 |

**CC(=O)NC(N)C(=O)OCC(N)=O**

| bond | radicals formed | enthalpy of homolysis (kcal/mol) |
| --- | --- | --- |
| C-N | CC(=O)N[CH]C(=O)OCC(N)=O + [NH2] | 76.8 |
| C-N | CC([NH])=O + N[CH]C(=O)OCC(N)=O | 80.9 |
| C-H | CC(=O)N[C](N)C(=O)OCC(N)=O + [H] | 81.3 |
| C-C | [CH2]OC(=O)C(N)NC(C)=O + N[C]=O | 88.9 |
| C-O | CC(=O)NC(N)C([O])=O + [CH2]C(N)=O | 89.1 |
| C-C | CC(=O)N[CH]N + NC(=O)CO[C]=O | 89.7 |
| C-C | [CH3] + NC(=O)COC(=O)C(N)N[C]=O | 90.4 |
| C-H | CC(=O)NC(N)C(=O)O[CH]C(N)=O + [H] | 95.0 |
| C-N | C[C]=O + [NH]C(N)C(=O)OCC(N)=O | 98.6 |
| C-H | [CH2]C(=O)NC(N)C(=O)OCC(N)=O + [H] | 99.1 |
| C-O | CC(=O)NC(N)[C]=O + NC(=O)C[O] | 102.2 |
| N-H | CC(=O)NC([NH])C(=O)OCC(N)=O + [H] | 102.3 |
| C-N | CC(=O)NC(N)C(=O)OC[C]=O + [NH2] | 103.5 |
| N-H | CC(=O)[N]C(N)C(=O)OCC(N)=O + [H] | 111.6 |
| N-H | CC(=O)NC(N)C(=O)OCC([NH])=O + [H] | 117.3 |